**Geometry, calculated (isolated molecules, Å, at the energy minimum)**

CC(C)c1cc2cccc(S)c2[nH]1, C11H13NS:

Rotational constants (GHz): 1.138, 0.486, 0.368

26
C11H13NS
C 2.676 -0.523 -1.582
C 1.334 -1.254 -1.550
C 1.485 -2.639 -0.921
C 0.288 -0.449 -0.848
C -0.894 0.060 -1.314
C -1.533 0.738 -0.224
C -2.739 1.429 -0.061
C -3.050 1.954 1.183
C -2.177 1.815 2.274
C -0.971 1.143 2.139
S 0.130 0.898 3.508
C -0.672 0.604 0.887
N 0.423 -0.111 0.484
H 3.415 -1.106 -2.131
H 3.060 -0.371 -0.571
H 2.581 0.453 -2.055
H 0.984 -1.377 -2.577
H 0.534 -3.169 -0.907
H 2.207 -3.234 -1.479
H 1.844 -2.563 0.107
H -1.261 -0.043 -2.322
H -3.423 1.546 -0.890
H -3.981 2.484 1.323
H -2.438 2.234 3.235
H 1.005 1.863 3.192
H 1.170 -0.383 1.098

FC(F)(F)O/C=C/C=C/C=C\CCl, C8H8ClF3O:

Rotational constants (GHz): 2.417, 0.143, 0.140

21
C8H8ClF3O
F -2.596 3.322 -3.992
C -1.628 2.454 -3.791
F -0.470 3.008 -4.151
F -1.820 1.404 -4.591
O -1.644 2.108 -2.489
C -0.690 1.184 -2.103
C -0.642 0.784 -0.832
C 0.325 -0.183 -0.367
C 0.391 -0.610 0.909
C 1.369 -1.578 1.359
C 1.491 -2.079 2.600
C 0.622 -1.741 3.756
Cl 1.573 -0.890 5.024
H -0.024 0.833 -2.878
H -1.353 1.194 -0.126
H 1.026 -0.580 -1.094
H -0.314 -0.204 1.625
H 2.069 -1.924 0.606
H 2.286 -2.784 2.802
H 0.229 -2.633 4.235
H -0.200 -1.084 3.496